**Reaction energies (computed, isolated molecules, 298.15 K, from a machine-learned potential, ±4 kJ/mol)**

reaction: type; ΔH (kJ/mol); ΔG (kJ/mol); log10 K
- N#Cc1ccc(CO)s1 + O[N+](=O)[O-] = N#Cc1sc(CO)cc1[N+](=O)[O-] + O: nitration of the aromatic ring with nitric acid; -98; -93; 16.2
- NC(=O)c1cccc(NCCc2ccccc2)c1 + C = CCc1ccccc1 + CNc1cccc(C(N)=O)c1: exchange of groups with methane; 25; 10; -1.7